**Calculated proton affinities of CCN(C(=O)COC(F)(F)F)C1CC(F)N1P(C)C (gas phase, 298.15 K, machine-learned potential, ±0.7 kcal/mol)**

ion formed: atom, proton affinity (kcal/mol)
- CCN(C(=O)COC(F)(F)F)C1CC(F)N1[PH+](C)C: P, 232.0
- CCN(C(=O)COC(F)(F)F)C1CC(F)[NH+]1P(C)C: N, 220.1
- CCN(C(=[OH+])COC(F)(F)F)C1CC(F)N1P(C)C: O, 215.9